**Calculated conformers of C[S@@](=O)[C@@H](O)[C@@H](O)CC(=O)O (gas phase, atoms numbered as in the SMILES, hydrogens last, ±0.4 kJ/mol)**

conformer  shape                                                                                                                                                       relative energy (kJ/mol)
1          C1-S2-C4-O5 -75°; S2-C4-O5-H16 -31°; S2-C4-C6-O7 50°; C4-C6-O7-H18 178°; C4-C6-C8-C9 179°; hydrogen bond O5-H···O3 1.92 Å; hydrogen bond O7-H···O10 2.05 Å  0.00
2          C1-S2-C4-O5 -76°; S2-C4-O5-H16 -31°; S2-C4-C6-O7 47°; C4-C6-O7-H18 73°; C4-C6-C8-C9 -68°; hydrogen bond O5-H···O3 1.92 Å; hydrogen bond O7-H···O10 2.00 Å   1.19
3          C1-S2-C4-O5 71°; S2-C4-O5-H16 94°; S2-C4-C6-O7 74°; C4-C6-O7-H18 -53°; C4-C6-C8-C9 83°; hydrogen bond O5-H···O10 1.87 Å; hydrogen bond O7-H···O3 1.89 Å     1.54
4          C1-S2-C4-O5 75°; S2-C4-O5-H16 -161°; S2-C4-C6-O7 79°; C4-C6-O7-H18 -56°; C4-C6-C8-C9 -51°; hydrogen bond O5-H···O10 2.00 Å; hydrogen bond O7-H···O3 1.94 Å  5.14
5          C1-S2-C4-O5 62°; S2-C4-O5-H16 86°; S2-C4-C6-O7 -66°; C4-C6-O7-H18 -174°; C4-C6-C8-C9 178°; hydrogen bond O5-H···O7 2.11 Å; hydrogen bond O7-H···O10 2.03 Å  8.33